Bond dissociation enthalpy by substituent, calculated (gas phase, 298.15 K, from a machine-learned potential, ±2 kJ/mol)

substituent: molecule; product; bond dissociation enthalpy (kJ/mol)
trifluoromethoxy: FC(F)(F)OC(Br)CBr; FC(F)(F)O[CH]CBr + [Br]; 269
H: BrCCBr; [Br] + [CH2]CBr; 287
cyclopropyl: BrCC(Br)C1CC1; BrC[CH]C1CC1 + [Br]; 273
4-aminophenyl: Nc1ccc(C(Br)CBr)cc1; Nc1ccc([CH]CBr)cc1 + [Br]; 236
silyl: [SiH3]C(Br)CBr; [SiH3][CH]CBr + [Br]; 273